Conformers of CC(=O)N[C@]1(C)CC[C@](C(=O)O)([N+](=O)[O-])CC[C@@H]1C[C@@H]1CCCS1, computed (isolated molecules, atoms numbered as in the SMILES, hydrogens last, machine-learned potential, ±0.4 kJ/mol)

| conformer | shape | ΔE (kJ/mol) |
| --- | --- | --- |
| 1 | C1-C2-N4-C5 -177°; C2-N4-C5-C6 63°; C8-C9-C10-O11 13°; C9-C10-O12-H36 -180°; C8-C9-N13-O14 -104° | 0.00 |
| 2 | C1-C2-N4-C5 -175°; C2-N4-C5-C6 62°; C8-C9-C10-O11 13°; C9-C10-O12-H36 -180°; C8-C9-N13-O14 -104° | 0.66 |
| 3 | C1-C2-N4-C5 176°; C2-N4-C5-C6 -34°; C8-C9-C10-O11 20°; C9-C10-O12-H36 -179°; C8-C9-N13-O14 60° | 2.76 |
| 4 | C1-C2-N4-C5 176°; C2-N4-C5-C6 -34°; C8-C9-C10-O11 -143°; C9-C10-O12-H36 176°; C8-C9-N13-O14 -126° | 6.41 |
| 5 | C1-C2-N4-C5 180°; C2-N4-C5-C6 62°; C8-C9-C10-O11 24°; C9-C10-O12-H36 -179°; C8-C9-N13-O14 60° | 9.23 |